Calculated electron affinities of radicals (isolated molecules, 298.15 K, ±3 kJ/mol)

radical: anion | electron affinity (kJ/mol)
O=C[C]1CC(F)CO1: O=C[C-]1CC(F)CO1 | 132
[S]COCCc1ccccc1: [S-]COCCc1ccccc1 | 222
[CH2]S(=O)(=O)c1ccc2c(C(=O)OC)c[nH]c2c1: [CH2-]S(=O)(=O)c1ccc2c(C(=O)OC)c[nH]c2c1 | 231
COC(=O)c1ncnnc1[CH]C(=O)C1SCCC1(Cl)OC: COC(=O)c1ncnnc1[CH-]C(=O)C1SCCC1(Cl)OC | 314
COC(=O)C1=C[N]c2cc(S(C)(=O)=O)ccc21: COC(=O)c1c[n-]c2cc(S(C)(=O)=O)ccc12 | 351